Reaction enthalpies from bond strengths, calculated (isolated molecules, 298.15 K, bond dissociation enthalpies in kJ/mol, from a machine-learned potential, ±2 kJ/mol)

CC(=O)c1cc(C(F)(F)F)ccn1 + hydrogen fluoride, F → CC(=O)c1cc(F)ccn1 + fluoroform, FC(F)F: ΔH 47.7 kJ/mol
  broken: C-C in CC(=O)c1cc(C(F)(F)F)ccn1 450.7, F-H in hydrogen fluoride, F 570.3
  formed: C-F in CC(=O)c1cc(F)ccn1 527.2, C-H in fluoroform, FC(F)F 446.1